Calculated conformers (isolated molecules, atoms numbered as in the SMILES, hydrogens last, ±0.1 kcal/mol)

C=C[C@@H](O/C=C/OC)C(C)(C)C:

conformer	shape	energy above the lowest (kcal/mol)
1	C1-C2-C3-O4 122°; C2-C3-O4-C5 -70°; C3-O4-C5-C6 136°; C5-C6-O7-C8 2°; C2-C3-C9-C10 -61°	0.00
2	C1-C2-C3-O4 -11°; C2-C3-O4-C5 -74°; C3-O4-C5-C6 170°; C5-C6-O7-C8 2°; C2-C3-C9-C10 56°	0.46
3	C1-C2-C3-O4 138°; C2-C3-O4-C5 -75°; C3-O4-C5-C6 2°; C5-C6-O7-C8 0°; C2-C3-C9-C10 -60°	0.48
4	C1-C2-C3-O4 125°; C2-C3-O4-C5 -69°; C3-O4-C5-C6 148°; C5-C6-O7-C8 141°; C2-C3-C9-C10 61°	1.34

N[C@@H](CCl)CBr:

conformer	shape	energy above the lowest (kcal/mol)
1	H7-N1-C2-C3 178°; N1-C2-C3-Cl4 63°; N1-C2-C5-Br6 173°	0.00
2	H7-N1-C2-C3 -63°; N1-C2-C3-Cl4 -61°; N1-C2-C5-Br6 -65°	0.35
3	H7-N1-C2-C3 62°; N1-C2-C3-Cl4 -65°; N1-C2-C5-Br6 67°	0.35
4	H7-N1-C2-C3 71°; N1-C2-C3-Cl4 -174°; N1-C2-C5-Br6 68°	0.62
5	H7-N1-C2-C3 -53°; N1-C2-C3-Cl4 -61°; N1-C2-C5-Br6 172°	1.33

CCS(=O)(=O)[C@@H](S)c1ncc(OC)nn1:

conformer	shape	energy above the lowest (kcal/mol)
1	C1-C2-S3-O4 72°; C2-S3-C6-S7 -51°; S3-C6-S7-H22 88°; S3-C6-C8-N9 103°; C10-C11-O12-C13 -180°	0.00
2	C1-C2-S3-O4 68°; C2-S3-C6-S7 -55°; S3-C6-S7-H22 -64°; S3-C6-C8-N9 105°; C10-C11-O12-C13 180°	0.03
3	C1-C2-S3-O4 -48°; C2-S3-C6-S7 67°; S3-C6-S7-H22 60°; S3-C6-C8-N9 -74°; C10-C11-O12-C13 180°	0.30
4	C1-C2-S3-O4 69°; C2-S3-C6-S7 70°; S3-C6-S7-H22 60°; S3-C6-C8-N9 -73°; C10-C11-O12-C13 179°	0.38
5	C1-C2-S3-O4 72°; C2-S3-C6-S7 -178°; S3-C6-S7-H22 70°; S3-C6-C8-N9 -80°; C10-C11-O12-C13 -180°	0.71

NS(=O)(=O)[C@@H]1CCCCCNC1:

conformer	shape	energy above the lowest (kcal/mol)
1	H13-N1-S2-O3 -123°; N1-S2-C5-C6 59°	0.00
2	H13-N1-S2-O3 -129°; N1-S2-C5-C6 -177°	0.36
3	H13-N1-S2-O3 8°; N1-S2-C5-C6 64°	0.43
4	H13-N1-S2-O3 132°; N1-S2-C5-C6 68°	1.96
5	H13-N1-S2-O3 123°; N1-S2-C5-C6 -171°	2.09

O=[N+]([O-])c1cnccc1CO:

conformer	shape	energy above the lowest (kcal/mol)
1	O1-N2-C4-C5 29°; C8-C9-C10-O11 98°; C9-C10-O11-H17 72°; hydrogen bond O11-H···O3 2.09 Å	0.00
2	O1-N2-C4-C5 160°; C8-C9-C10-O11 120°; C9-C10-O11-H17 84°; hydrogen bond O11-H···O1 2.07 Å	0.75
3	O1-N2-C4-C5 137°; C8-C9-C10-O11 123°; C9-C10-O11-H17 -66°	2.98

CC(=O)NC/C=N/CC(=O)O:

conformer	shape	energy above the lowest (kcal/mol)
1	C1-C2-N4-C5 179°; C2-N4-C5-C6 176°; N4-C5-C6-N7 -1°; C6-N7-C8-C9 -114°; N7-C8-C9-O10 19°	0.00
2	C1-C2-N4-C5 177°; C2-N4-C5-C6 -173°; N4-C5-C6-N7 -2°; C6-N7-C8-C9 77°; N7-C8-C9-O10 -25°	0.26
3	C1-C2-N4-C5 177°; C2-N4-C5-C6 -180°; N4-C5-C6-N7 2°; C6-N7-C8-C9 -78°; N7-C8-C9-O10 27°	0.26
4	C1-C2-N4-C5 -177°; C2-N4-C5-C6 176°; N4-C5-C6-N7 0°; C6-N7-C8-C9 117°; N7-C8-C9-O10 133°	0.59
5	C1-C2-N4-C5 -169°; C2-N4-C5-C6 80°; N4-C5-C6-N7 6°; C6-N7-C8-C9 144°; N7-C8-C9-O10 -172°; hydrogen bond O11-H···N7 1.94 Å	1.28